## Conformers (calculated, isolated molecules, atoms numbered as in the SMILES, hydrogens last, from a machine-learned potential, ±0.004 eV)

### C=C[C@H](S/C=C/CC)c1ccc(C)cc1

conformer: shape | relative energy (eV)
1: C1-C2-C3-S4 -111°; C2-C3-S4-C5 -173°; C3-S4-C5-C6 -134°; C5-C6-C7-C8 -122°; C2-C3-C9-C10 62° | 0.000
2: C1-C2-C3-S4 -109°; C2-C3-S4-C5 -172°; C3-S4-C5-C6 -131°; C5-C6-C7-C8 -121°; C2-C3-C9-C10 61° | 0.001
3: C1-C2-C3-S4 -111°; C2-C3-S4-C5 -171°; C3-S4-C5-C6 -133°; C5-C6-C7-C8 -2°; C2-C3-C9-C10 -121° | 0.001
4: C1-C2-C3-S4 -114°; C2-C3-S4-C5 60°; C3-S4-C5-C6 -142°; C5-C6-C7-C8 -123°; C2-C3-C9-C10 58° | 0.005
5: C1-C2-C3-S4 -114°; C2-C3-S4-C5 61°; C3-S4-C5-C6 -134°; C5-C6-C7-C8 119°; C2-C3-C9-C10 -119° | 0.011

### C=C[C@H](S/C=C\CC)c1ccc(C)cc1

1: C1-C2-C3-S4 -114°; C2-C3-S4-C5 62°; C3-S4-C5-C6 152°; C5-C6-C7-C8 95°; C2-C3-C9-C10 -119° | 0.000
2: C1-C2-C3-S4 -116°; C2-C3-S4-C5 61°; C3-S4-C5-C6 -177°; C5-C6-C7-C8 -109°; C2-C3-C9-C10 62° | 0.017
3: C1-C2-C3-S4 -112°; C2-C3-S4-C5 -175°; C3-S4-C5-C6 -153°; C5-C6-C7-C8 -95°; C2-C3-C9-C10 -115° | 0.022
4: C1-C2-C3-S4 126°; C2-C3-S4-C5 171°; C3-S4-C5-C6 -177°; C5-C6-C7-C8 -120°; C2-C3-C9-C10 72° | 0.025
5: C1-C2-C3-S4 -108°; C2-C3-S4-C5 -173°; C3-S4-C5-C6 161°; C5-C6-C7-C8 -130°; C2-C3-C9-C10 -114° | 0.032

### CN(CO)[C@H]1CN[C@]1(O)C(C)(C)C

1: C1-N2-C3-O4 70°; N2-C3-O4-H19 57°; C1-N2-C5-C6 -175°; N7-C8-O9-H24 90°; N7-C8-C10-C11 -54°; hydrogen bond O9-H···N2 2.04 Å | 0.000
2: C1-N2-C3-O4 64°; N2-C3-O4-H19 174°; C1-N2-C5-C6 61°; N7-C8-O9-H24 87°; N7-C8-C10-C11 -174°; hydrogen bond O9-H···N2 2.08 Å | 0.004
3: C1-N2-C3-O4 -69°; N2-C3-O4-H19 -60°; C1-N2-C5-C6 62°; N7-C8-O9-H24 45°; N7-C8-C10-C11 -174° | 0.019
4: C1-N2-C3-O4 -67°; N2-C3-O4-H19 179°; C1-N2-C5-C6 180°; N7-C8-O9-H24 55°; N7-C8-C10-C11 -173° | 0.032
5: C1-N2-C3-O4 48°; N2-C3-O4-H19 58°; C1-N2-C5-C6 161°; N7-C8-O9-H24 -1°; N7-C8-C10-C11 -53°; hydrogen bond O4-H···O9 1.88 Å | 0.042

### CN(CO)[C@H]1CN[C@@]1(O)C(C)(C)C

1: C1-N2-C3-O4 57°; N2-C3-O4-H19 88°; C1-N2-C5-C6 46°; N7-C8-O9-H24 -25°; N7-C8-C10-C11 176° | 0.000
2: C1-N2-C3-O4 -176°; N2-C3-O4-H19 -59°; C1-N2-C5-C6 39°; N7-C8-O9-H24 -23°; N7-C8-C10-C11 178°; hydrogen bond O4-H···O9 2.17 Å | 0.046
3: C1-N2-C3-O4 68°; N2-C3-O4-H19 -82°; C1-N2-C5-C6 170°; N7-C8-O9-H24 -29°; N7-C8-C10-C11 54° | 0.100
4: C1-N2-C3-O4 180°; N2-C3-O4-H19 50°; C1-N2-C5-C6 26°; N7-C8-O9-H24 -41°; N7-C8-C10-C11 -66° | 0.107
5: C1-N2-C3-O4 57°; N2-C3-O4-H19 91°; C1-N2-C5-C6 44°; N7-C8-O9-H24 -62°; N7-C8-C10-C11 174° | 0.188